# Computed bond lengths and angles (gas phase, atoms numbered as in the SMILES, hydrogens last)

## NC(=O)c1c[nH]c(C(=O)O)n1

bond: length (Å)
N1-C2: 1.352
C2=O3: 1.218
C2-C4: 1.479
C4:C5: 1.374
C5:N6: 1.361
N6:C7: 1.354
C7-C8: 1.474
C8=O9: 1.201
C8-O10: 1.335
C7:N11: 1.315
N11:C4: 1.373

angle: value (degrees)
N1-C2-O3: 124.3
N1-C2-C4: 114.3
O3-C2-C4: 121.4
C2-C4-C5: 125.8
C2-C4-N11: 123.9
C5-C4-N11: 110.3
C4-C5-N6: 105.4
C5-N6-C7: 107.4
N6-C7-C8: 122.2
N6-C7-N11: 112.0
C8-C7-N11: 125.8
C7-C8-O9: 122.5
C7-C8-O10: 114.0
O9-C8-O10: 123.5

## NC(=O)c1c[nH]c(N)n1

bond: length (Å)
N1-C2: 1.354
C2=O3: 1.220
C2-C4: 1.476
C4:C5: 1.361
C5:N6: 1.379
N6:C7: 1.362
C7-N8: 1.389
C7:N9: 1.306
N9:C4: 1.388

angle: value (degrees)
N1-C2-O3: 124.0
N1-C2-C4: 113.7
O3-C2-C4: 122.3
C2-C4-C5: 126.5
C2-C4-N9: 122.7
C5-C4-N9: 110.8
C4-C5-N6: 105.0
C5-N6-C7: 107.3
N6-C7-N8: 121.5
N6-C7-N9: 112.0
N8-C7-N9: 126.4
C7-N9-C4: 104.9

## NC(=O)c1nc(Br)c[nH]1

bond: length (Å)
N1-C2: 1.346
C2=O3: 1.220
C2-C4: 1.478
C4:N5: 1.320
N5:C6: 1.360
C6-Br7: 1.863
C6:C8: 1.373
C8:N9: 1.367
N9:C4: 1.350

angle: value (degrees)
N1-C2-O3: 125.6
N1-C2-C4: 114.0
O3-C2-C4: 120.4
C2-C4-N5: 127.2
C2-C4-N9: 120.6
N5-C4-N9: 112.2
C4-N5-C6: 104.3
N5-C6-Br7: 122.0
N5-C6-C8: 111.6
Br7-C6-C8: 126.4
C6-C8-N9: 104.5
C8-N9-C4: 107.4

## NC(=O)c1nc(C(F)(F)F)c[nH]1

bond: length (Å)
N1-C2: 1.344
C2=O3: 1.220
C2-C4: 1.480
C4:N5: 1.314
N5:C6: 1.367
C6-C7: 1.487
C7-F8: 1.335
C7-F9: 1.340
C7-F10: 1.335
C6:C11: 1.371
C11:N12: 1.363
N12:C4: 1.354

angle: value (degrees)
N1-C2-O3: 125.7
N1-C2-C4: 114.0
O3-C2-C4: 120.2
C2-C4-N5: 127.5
C2-C4-N12: 120.3
N5-C4-N12: 112.2
C4-N5-C6: 104.4
N5-C6-C7: 121.5
N5-C6-C11: 111.2
C7-C6-C11: 127.3
C6-C7-F8: 112.1
C6-C7-F9: 110.3
C6-C7-F10: 112.1
F8-C7-F9: 107.6

## NC(=O)c1nc(C2CC2)c[nH]1

bond: length (Å)
N1-C2: 1.347
C2=O3: 1.221
C2-C4: 1.477
C4:N5: 1.316
N5:C6: 1.376
C6-C7: 1.473
C7-C8: 1.508
C8-C9: 1.502
C6:C10: 1.376
C10:N11: 1.369
N11:C4: 1.350
C9-C7: 1.501

angle: value (degrees)
N1-C2-O3: 125.3
N1-C2-C4: 113.7
O3-C2-C4: 120.9
C2-C4-N5: 127.2
C2-C4-N11: 120.7
N5-C4-N11: 112.1
C4-N5-C6: 105.3
N5-C6-C7: 121.5
N5-C6-C10: 109.6
C7-C6-C10: 128.9
C6-C7-C8: 119.6
C6-C7-C9: 120.0
C8-C7-C9: 59.9
C7-C8-C9: 59.8